**Calculated deprotonation enthalpies (isolated molecules, 298.15 K, machine-learned potential, ±0.5 kcal/mol)**

**CC(C)(C)c1ccc(CC#N)cc1**

| ion formed | atom | deprotonation enthalpy (kcal/mol) |
| --- | --- | --- |
| CC(C)(C)c1ccc([CH-]C#N)cc1 | C | 351.3 |

**CC(C)(C)c1ccc(CN)cc1**

| ion formed | atom | deprotonation enthalpy (kcal/mol) |
| --- | --- | --- |
| CC(C)(C)c1ccc(C[NH-])cc1 | N | 390.3 |

**CC(C)(C)c1ccc(O)cc1**

| ion formed | atom | deprotonation enthalpy (kcal/mol) |
| --- | --- | --- |
| CC(C)(C)c1ccc([O-])cc1 | O | 349.1 |

**CC(C)(C)c1ccc(P(=O)(O)O)cc1**

| ion formed | atom | deprotonation enthalpy (kcal/mol) |
| --- | --- | --- |
| CC(C)(C)c1ccc(P(=O)([O-])O)cc1 | O | 328.3 |

**CC(C)(C)c1ccc(S)cc1**

| ion formed | atom | deprotonation enthalpy (kcal/mol) |
| --- | --- | --- |
| CC(C)(C)c1ccc([S-])cc1 | S | 340.0 |

**CC(C)c1ccc(C(=O)O)cc1**

| ion formed | atom | deprotonation enthalpy (kcal/mol) |
| --- | --- | --- |
| CC(C)c1ccc(C(=O)[O-])cc1 | O | 340.9 |